# Enthalpies of isomers (calculated, gas phase, 298.15 K)

## C3H7ClO3S (±1.5 kJ/mol)

| isomer | relative enthalpy (kJ/mol) |
| --- | --- |
| C[C@H](Cl)OS(C)(=O)=O | 0.0 |
| CS(=O)(=O)C[C@H](O)Cl | 14.4 |
| CS(=O)(=O)OCCCl | 21.3 |
| CS(=O)(=O)[C@H](Cl)CO | 44.2 |
| CS(=O)(=O)COCCl | 76.2 |

## C7H13F2N (±0.8 kJ/mol)

| isomer | relative enthalpy (kJ/mol) |
| --- | --- |
| CC(C)(C)[C@H]1C[N@]1C(F)F | 0.0 |
| CC(C)(C)[C@H]1C[N@@]1C(F)F | 32.2 |

## C8H8O2 (±0.8 kJ/mol)

| isomer | relative enthalpy (kJ/mol) |
| --- | --- |
| C#CCC(=O)/C=C/C(C)=O | 0.0 |
| C#CCC(=O)/C=C\C(C)=O | 12.8 |

## C5H12N2O2 (±1.7 kJ/mol)

| isomer | relative enthalpy (kJ/mol) |
| --- | --- |
| CC(=O)NC[C@](C)(N)O | 0.0 |
| CN(C)COC(=O)CN | 107.9 |

## C20H27O2PS (±1.4 kJ/mol)

| isomer | relative enthalpy (kJ/mol) |
| --- | --- |
| C=Cc1cccc(OC[C@]23C[C@H](P(C)C)SCC[C@@H]2C[C@@H]3C=O)c1 | 0.0 |
| C=Cc1cccc(OC[C@]23C[C@H](P(C)C)SCC[C@@H]2C[C@H]3C=O)c1 | 3.5 |
| C=Cc1cccc(OC[C@]23C[C@@H](P(C)C)SCC[C@H]2C[C@H]3C=O)c1 | 4.5 |
| C=Cc1cccc(OC[C@]23C[C@H](P(C)C)SCC[C@H]2C[C@@H]3C=O)c1 | 5.6 |

## C6H6F3NO2 (±0.9 kJ/mol)

| isomer | relative enthalpy (kJ/mol) |
| --- | --- |
| CC(=O)/C=N/C(=O)CC(F)(F)F | 0.0 |
| CC(=O)/C=N\C(=O)CC(F)(F)F | 9.8 |